Computed proton affinities (isolated molecules, 298.15 K, from a machine-learned potential, ±0.5 kcal/mol)

CN(C)CC=CC1CC1:

ion formed: atom; proton affinity (kcal/mol)
- C[NH+](C)CC=CC1CC1: N; 233.0

CN(C)CC=CC=O:

- C[NH+](C)CC=CC=O: N; 231.6
- CN(C)CC=CC=[OH+]: O; 201.9

CN(C)CC=CCO:

- C[NH+](C)CC=CCO: N; 236.8